Calculated positions (Å) and forces (eV/Å, ±0.009), distorted molecules. Atoms in the order of the SMILES, hydrogens last

**COC(=O)[C@@H](C=O)CB(O)O**

Energy above the relaxed shape: 0.246 eV

20
positions, forces
C -1.418 -1.026 -2.891 0.040 0.005 0.009
O -1.153 -0.570 -1.556 0.005 0.004 -0.018
C -0.136 0.302 -1.458 -0.042 0.017 0.055
O 0.507 0.690 -2.397 0.029 0.002 -0.052
C 0.108 0.704 -0.023 -0.066 -0.016 -0.063
C -1.155 1.173 0.659 0.047 0.003 0.009
O -1.135 1.901 1.628 -0.006 -0.004 0.002
C 0.712 -0.484 0.762 -0.219 0.174 -0.138
B 1.404 -0.127 2.146 -1.066 0.672 -1.007
O 1.191 1.001 2.867 0.200 -0.114 0.182
O 2.255 -1.073 2.531 2.338 0.357 4.099
H -2.234 -1.732 -2.800 -0.011 -0.004 -0.002
H -1.697 -0.188 -3.524 -0.001 -0.006 -0.002
H -0.534 -1.506 -3.303 -0.022 0.005 0.007
H 0.813 1.534 -0.039 0.005 -0.004 0.002
H -2.111 0.805 0.260 -0.004 -0.008 -0.004
H 1.468 -0.962 0.136 0.006 0.012 0.003
H -0.056 -1.247 0.922 -0.007 0.019 -0.005
H 0.487 1.565 2.523 -0.036 -0.002 -0.025
H 2.651 -0.782 3.467 -1.188 -1.111 -3.050

**CC(=O)NC=C=CCc1ccc(C(F)(F)F)cc1**

Energy above the relaxed shape: 0.935 eV

30
positions, forces
C -3.013 4.375 -0.464 1.060 6.297 -3.293
C -1.870 4.423 0.430 0.511 -1.366 1.398
O -1.432 5.371 1.051 -0.228 0.098 -0.400
N -1.400 3.150 0.617 0.737 -0.232 0.362
C -0.423 2.860 1.579 0.050 0.017 -0.103
C 0.062 1.661 1.787 0.045 -0.059 0.020
C 0.568 0.473 1.999 -0.015 0.001 0.015
C 1.793 -0.058 1.291 -0.002 0.009 0.008
C 1.453 -1.234 0.412 0.008 -0.001 0.010
C 1.646 -2.541 0.852 0.021 0.007 0.047
C 1.304 -3.621 0.047 0.000 -0.034 -0.009
C 0.762 -3.395 -1.211 -0.008 -0.007 -0.015
C 0.444 -4.552 -2.110 0.000 0.014 0.030
F 0.151 -5.659 -1.420 0.004 -0.001 -0.002
F -0.598 -4.293 -2.909 -0.011 0.005 -0.009
F 1.477 -4.855 -2.910 0.008 -0.006 -0.007
C 0.561 -2.095 -1.666 0.009 -0.008 0.012
C 0.904 -1.025 -0.853 -0.019 0.021 -0.041
H -2.807 5.451 -1.170 -0.579 -2.766 1.774
H -3.919 4.678 -0.047 -1.472 -0.132 0.968
H -3.058 3.692 -1.241 -0.123 -1.884 -0.799
H -1.800 2.393 0.091 0.009 0.030 0.063
H -0.106 3.726 2.143 -0.001 -0.007 0.008
H 0.089 -0.194 2.709 0.000 -0.001 -0.019
H 2.232 0.740 0.694 0.004 0.000 0.003
H 2.530 -0.364 2.035 0.006 0.001 0.002
H 2.073 -2.718 1.831 -0.009 0.005 -0.028
H 1.458 -4.632 0.395 -0.007 0.016 -0.003
H 0.140 -1.925 -2.646 -0.001 0.004 -0.002
H 0.747 -0.012 -1.203 0.004 -0.020 0.011

**C=C(C)CC(=O)C(=O)Cc1ccncc1**

Energy above the relaxed shape: 0.576 eV

28
positions, forces
C 1.488 1.671 -0.450 2.545 -0.709 0.184
C 0.396 1.598 -1.149 -2.829 0.378 -1.525
C -0.898 2.300 -0.759 -0.860 -1.429 0.117
C 0.277 0.768 -2.426 0.055 -0.303 0.418
C -0.324 -0.556 -1.983 2.910 0.884 0.223
O -1.467 -0.844 -2.075 -1.786 -0.753 -0.033
C 0.738 -1.533 -1.285 -4.766 0.007 0.308
O 1.835 -1.621 -1.658 3.551 0.031 -1.073
C 0.090 -2.390 -0.222 2.821 -0.248 1.748
C -0.135 -1.480 0.971 -0.556 0.181 0.062
C -1.373 -0.876 1.191 1.834 -0.009 1.123
C -1.476 -0.017 2.293 -0.405 -0.459 -0.706
N -0.483 0.271 3.109 0.013 0.324 0.651
C 0.707 -0.317 2.904 -1.943 0.691 -0.625
C 0.900 -1.155 1.852 1.154 -1.350 -0.869
H 2.411 1.126 -0.779 -0.906 0.639 0.452
H 1.524 2.277 0.430 0.144 0.119 0.455
H -1.193 3.045 -1.497 0.026 -0.102 -0.099
H -0.823 2.788 0.204 0.129 0.071 0.203
H -1.760 1.531 -0.674 1.315 1.170 -0.243
H -0.351 1.196 -3.205 -0.112 0.243 0.251
H 1.269 0.614 -2.819 0.319 -0.239 -0.167
H -0.807 -2.821 -0.539 -1.347 -0.510 -0.633
H 0.838 -3.199 0.067 -0.970 0.942 -0.439
H -2.180 -1.112 0.574 -1.252 -0.126 -0.821
H -2.438 0.419 2.496 -0.130 0.295 0.188
H 1.441 -0.011 3.577 1.303 0.094 0.863
H 1.878 -1.623 1.712 -0.259 0.169 -0.011

**C=CCC/C(=N\Cc1ccc([N+](=O)[O-])cc1)OC**

Energy above the relaxed shape: 3.256 eV

34
positions, forces
C -0.010 2.523 -1.227 3.389 -2.166 -1.032
C 0.274 1.261 -1.740 -0.180 5.383 1.659
C 1.576 0.853 -2.215 -2.054 -4.831 -1.976
C 2.099 -0.352 -1.400 -3.098 -1.654 -1.913
C 2.231 -0.085 -0.020 -1.250 0.235 7.741
N 1.663 -0.591 1.133 2.784 1.839 -4.186
C 0.850 -1.765 0.971 0.069 3.227 -3.698
C -0.543 -1.365 0.791 -3.609 -0.450 0.234
C -1.508 -2.279 0.251 1.621 2.017 0.450
C -2.856 -1.859 0.107 1.405 -9.999 -3.605
C -3.253 -0.763 0.522 -1.451 10.157 4.314
N -4.729 -0.372 0.477 6.136 6.313 2.833
O -5.030 0.796 0.871 0.138 -2.116 -0.479
O -5.376 -1.150 -0.010 -5.957 -5.049 -3.099
C -2.348 0.233 1.117 -1.012 -0.928 0.230
C -1.022 -0.086 1.294 -0.749 -2.349 -1.704
O 3.047 0.978 0.190 -0.110 -0.259 -1.716
C 3.295 1.438 1.484 -0.487 -0.437 0.986
H -0.942 2.843 -0.882 -1.330 0.175 0.373
H 0.861 3.196 -1.073 -0.848 -0.275 -0.255
H -0.524 0.642 -1.781 -2.225 -2.292 -0.368
H 2.286 1.541 -2.125 2.662 3.265 -0.256
H 1.431 0.404 -3.297 0.662 1.249 1.815
H 3.018 -0.646 -1.765 2.075 -0.587 -0.973
H 1.390 -1.209 -1.587 0.703 0.724 0.385
H 1.036 -2.343 1.730 0.448 -3.073 4.613
H 1.178 -2.340 0.147 0.180 -0.739 -1.292
H -1.146 -3.241 -0.098 -0.330 0.067 -0.014
H -3.595 -2.636 -0.343 1.291 1.584 0.828
H -2.765 1.143 1.551 0.062 -0.314 -0.421
H -0.316 0.551 1.730 0.661 0.953 0.572
H 3.977 2.258 1.393 0.489 0.294 -0.188
H 2.370 1.833 1.932 0.311 -0.476 0.086
H 3.741 0.618 2.073 -0.398 0.515 0.052

**C=C[C@@H](N/C=C/C(=C)C)N(C)C**

Energy above the relaxed shape: 2.749 eV

30
positions, forces
C -1.450 0.288 2.495 -0.008 -0.045 -0.038
C -0.766 -0.512 1.678 0.088 0.049 -0.023
C -1.111 -0.690 0.225 -0.131 0.503 0.325
N 0.092 -0.622 -0.590 -1.661 -3.892 -2.802
C 0.855 0.388 -0.827 -2.732 3.036 14.225
C 1.579 1.028 -1.558 4.558 2.526 -7.871
C 2.456 2.185 -1.454 0.017 0.247 0.379
C 3.150 2.615 -2.520 -0.105 -0.125 0.031
C 2.561 2.887 -0.131 -0.066 -0.010 0.007
N -1.760 -1.958 -0.091 0.130 0.001 -0.065
C -3.144 -1.979 0.346 -0.007 0.064 0.020
C -1.047 -3.124 0.414 0.003 0.007 0.020
H -2.269 0.892 2.126 0.004 0.017 -0.003
H -1.209 0.365 3.545 -0.001 -0.013 0.000
H 0.060 -1.105 2.054 -0.001 0.019 -0.008
H -1.831 0.091 -0.052 0.073 -0.011 -0.021
H -0.102 -0.946 -1.528 -0.829 -1.366 -0.062
H 0.897 0.993 0.443 -0.034 -1.299 -2.972
H 1.522 0.543 -2.527 0.688 0.381 -1.145
H 3.078 2.112 -3.474 -0.008 -0.004 0.004
H 3.801 3.476 -2.454 -0.019 -0.020 0.033
H 1.586 3.254 0.195 0.027 -0.043 0.018
H 2.931 2.213 0.642 -0.033 -0.013 0.023
H 3.240 3.734 -0.200 0.013 -0.002 -0.047
H -3.247 -1.937 1.439 -0.001 0.004 -0.005
H -3.680 -1.134 -0.085 -0.001 -0.012 0.002
H -3.609 -2.898 -0.006 0.021 0.003 -0.007
H -1.138 -3.237 1.502 0.009 0.002 -0.021
H -1.461 -4.015 -0.055 0.008 0.011 0.000
H 0.006 -3.048 0.154 -0.003 -0.015 0.000

**C[S@@](=O)[C@@H]1N[C@H]1C(F)F**

Energy above the relaxed shape: 0.724 eV

16
positions, forces
C 1.742 -1.676 1.135 -1.139 0.326 3.562
S -0.038 -1.364 1.076 0.911 -2.626 -3.189
O -0.320 -0.533 2.185 -1.039 2.474 3.539
C 0.056 -0.204 -0.306 0.415 -2.055 -0.061
N 0.443 1.071 0.066 0.218 2.352 -2.083
C -0.947 0.872 -0.347 0.810 -1.444 0.497
C -1.327 1.351 -1.657 -1.082 -1.748 -0.929
F -1.942 2.491 -1.531 -1.093 2.118 -0.162
F -2.266 0.433 -2.161 0.460 0.579 0.126
H 1.936 -2.318 2.037 -0.377 0.684 -0.748
H 2.263 -0.755 1.251 0.288 0.782 0.100
H 2.076 -2.182 0.336 1.001 -1.758 -3.060
H 0.561 -0.625 -1.180 -0.421 0.130 0.072
H 0.423 1.268 1.013 0.266 -0.025 2.472
H -1.734 0.827 0.395 0.092 0.196 0.076
H -0.563 1.424 -2.403 0.691 0.014 -0.213